Isomers of C10H18BrClS (calculated, isolated molecules, 298.15 K, from a machine-learned potential, ±0.2 kcal/mol)

isomer                                 enthalpy above the lowest of these (kcal/mol)
CS[C@@]1(C)CCCC[C@H](Cl)[C@H](Br)C1    0.0
CS[C@@]1(C)CCCC[C@@H](Cl)[C@H](Br)C1   0.0
CS[C@@]1(C)CCCC[C@H](Cl)[C@@H](Br)C1   2.1
CS[C@@]1(C)CCCC[C@@H](Cl)[C@@H](Br)C1  2.0